## Enthalpies of homolysis of N#Cc1ccc(C2CN2)cc1, calculated (gas phase, 298.15 K, from a machine-learned potential, ±0.02 eV)

{"bond": "C-C", "radicals_formed": "[C]#N + [c]1ccc(C2CN2)cc1", "enthalpy_of_homolysis_ev": 5.835}
{"bond": "C-C", "radicals_formed": "N#Cc1cc[c]cc1 + [CH]1CN1", "enthalpy_of_homolysis_ev": 4.830}
{"bond": "C-H", "radicals_formed": "N#Cc1[c]cc(C2CN2)cc1 + hydrogen atom, [H]", "enthalpy_of_homolysis_ev": 4.954}
{"bond": "C-H", "radicals_formed": "N#Cc1c[c]c(C2CN2)cc1 + hydrogen atom, [H]", "enthalpy_of_homolysis_ev": 4.974}
{"bond": "C-H", "radicals_formed": "N#Cc1ccc([C]2CN2)cc1 + hydrogen atom, [H]", "enthalpy_of_homolysis_ev": 4.156}
{"bond": "C-H", "radicals_formed": "N#Cc1ccc(C2[CH]N2)cc1 + hydrogen atom, [H]", "enthalpy_of_homolysis_ev": 4.571}
{"bond": "N-H", "radicals_formed": "N#Cc1ccc(C2C[N]2)cc1 + hydrogen atom, [H]", "enthalpy_of_homolysis_ev": 4.139}